Computed conformers (gas phase, atoms numbered as in the SMILES, hydrogens last, machine-learned potential, ±0.4 kJ/mol):

O=[N+]([O-])c1ccc(CC[C@@H]2CO2)cc1

conformer  shape                                                                     energy above the lowest (kJ/mol)
1          O1-N2-C4-C5 179°; C6-C7-C8-C9 -95°; C7-C8-C9-C10 60°; C8-C9-C10-C11 134°  0.0
2          O1-N2-C4-C5 0°; C6-C7-C8-C9 90°; C7-C8-C9-C10 -179°; C8-C9-C10-C11 141°   1.6
3          O1-N2-C4-C5 180°; C6-C7-C8-C9 76°; C7-C8-C9-C10 64°; C8-C9-C10-C11 -94°   2.9
4          O1-N2-C4-C5 0°; C6-C7-C8-C9 92°; C7-C8-C9-C10 -179°; C8-C9-C10-C11 -93°   5.1

C=C(CO/C=C/C(C)(C)C)[N+](=O)[O-]

conformer  shape                                                                                   energy above the lowest (kJ/mol)
1          C1-C2-C3-O4 0°; C2-C3-O4-C5 180°; C3-O4-C5-C6 0°; C5-C6-C7-C8 121°; C1-C2-N11-O12 180°  0.0
2          C1-C2-C3-O4 2°; C2-C3-O4-C5 83°; C3-O4-C5-C6 -7°; C5-C6-C7-C8 0°; C1-C2-N11-O12 -2°     3.0
3          C1-C2-C3-O4 2°; C2-C3-O4-C5 81°; C3-O4-C5-C6 -160°; C5-C6-C7-C8 0°; C1-C2-N11-O12 180°  6.3

CN(/C=C/F)CCl

conformer  shape                                energy above the lowest (kJ/mol)
1          C1-N2-C3-C4 5°; C1-N2-C6-Cl7 68°     0.0
2          C1-N2-C3-C4 -138°; C1-N2-C6-Cl7 70°  2.1